**Vibrations, calculated (gas phase, harmonic)**

**O=C1OC[C@H](CF)[C@@H]1c1ccc(Cl)cc1, C11H10ClFO2**

Harmonic vibrations (cm^-1): 36, 47, 64, 110, 137, 147, 187, 235, 249, 290, 324, 356, 414, 431, 468, 518, 532, 608, 642, 705, 723, 725, 758, 820, 842, 852, 886, 917, 961, 966, 984, 1023, 1036, 1043, 1071, 1106, 1123, 1128, 1162, 1190, 1204, 1216, 1240, 1248, 1262, 1306, 1323, 1331, 1352, 1379, 1402, 1438, 1440, 1517, 1532, 1535, 1620, 1648, 1848, 3029, 3054, 3066, 3095, 3126, 3151, 3173, 3204, 3213, 3218
Zero-point energy: 502.3 kJ/mol
Entropy at 298.15 K (vibrations below 60 cm^-1 counted as 60): 479.1 J/(mol K)
Rotational constants (GHz): 1.055, 0.278, 0.248

**O=C1OC[C@H](CF)[C@H]1c1ccc(F)cc1, C11H10F2O2**

Harmonic vibrations (cm^-1): 29, 49, 67, 100, 131, 174, 185, 240, 249, 316, 379, 403, 422, 451, 518, 561, 564, 620, 643, 653, 712, 732, 815, 829, 843, 861, 914, 928, 948, 962, 976, 982, 1036, 1074, 1100, 1115, 1135, 1162, 1177, 1181, 1215, 1228, 1265, 1269, 1280, 1304, 1326, 1345, 1367, 1383, 1416, 1429, 1454, 1518, 1532, 1556, 1644, 1662, 1853, 3037, 3050, 3061, 3068, 3114, 3138, 3178, 3185, 3217, 3218
Zero-point energy: 505.7 kJ/mol
Entropy at 298.15 K (vibrations below 60 cm^-1 counted as 60): 471.3 J/(mol K)
Rotational constants (GHz): 1.044, 0.370, 0.304